Effects of one substituent (calculated, isolated molecules, 298.15 K, from a machine-learned potential, ±0.5 kcal/mol):

**Bond dissociation enthalpy**

substituent	molecule	product	bond dissociation enthalpy (kcal/mol)
ethynyl	C#CCNc1cccc(CN)c1	C#C[CH2] + [NH]c1cccc(CN)c1	59.9
phenyl	NCc1cccc(NCc2ccccc2)c1	[NH]c1cccc(CN)c1 + [CH2]c1ccccc1	60.7
mercapto	NCc1cccc(NCS)c1	[NH]c1cccc(CN)c1 + [CH2]S	68.3
methoxycarbonyl	COC(=O)CNc1cccc(CN)c1	[CH2]C(=O)OC + [NH]c1cccc(CN)c1	69.1
carbamoyl	NCc1cccc(NCC(N)=O)c1	[NH]c1cccc(CN)c1 + [CH2]C(N)=O	71.5
H	CNc1cccc(CN)c1	[CH3] + [NH]c1cccc(CN)c1	71.7
methoxy	COCNc1cccc(CN)c1	[CH2]OC + [NH]c1cccc(CN)c1	73.8
hydroxy	NCc1cccc(NCO)c1	[NH]c1cccc(CN)c1 + [CH2]O	74.9
benzyl	NCc1cccc(NCCc2ccccc2)c1	[NH]c1cccc(CN)c1 + [CH2]Cc1ccccc1	74.9
bromo	NCc1cccc(NCBr)c1	[NH]c1cccc(CN)c1 + [CH2]Br	76.4
acetoxy	CC(=O)OCNc1cccc(CN)c1	[CH2]OC(C)=O + [NH]c1cccc(CN)c1	77.7
fluoro	NCc1cccc(NCF)c1	[NH]c1cccc(CN)c1 + [CH2]F	80.4

substituent	molecule	product	bond dissociation enthalpy (kcal/mol)
dimethylamino	CN(C)c1ccnc(CN)n1	CN(C)c1[c]cnc(CN)n1 + [H]	112.6
ethyl	CCc1ccnc(CN)n1	CCc1[c]cnc(CN)n1 + [H]	114.3
amino	NCc1nccc(N)n1	NCc1nc[c]c(N)n1 + [H]	114.4
benzyl	NCc1nccc(Cc2ccccc2)n1	NCc1nc[c]c(Cc2ccccc2)n1 + [H]	114.5
hydroxymethyl	NCc1nccc(CO)n1	NCc1nc[c]c(CO)n1 + [H]	114.8
methoxy	COc1ccnc(CN)n1	COc1[c]cnc(CN)n1 + [H]	116.1
cyano	N#Cc1ccnc(CN)n1	N#Cc1[c]cnc(CN)n1 + [H]	116.1
hydroxy	NCc1nccc(O)n1	NCc1nc[c]c(O)n1 + [H]	116.4
formyl	NCc1nccc(C=O)n1	NCc1nc[c]c(C=O)n1 + [H]	116.6
acetyl	CC(=O)c1ccnc(CN)n1	CC(=O)c1[c]cnc(CN)n1 + [H]	116.6
fluoro	NCc1nccc(F)n1	NCc1nc[c]c(F)n1 + [H]	116.7
carboxy	NCc1nccc(C(=O)O)n1	NCc1nc[c]c(C(=O)O)n1 + [H]	117.4

**Proton affinity**

substituent	molecule	product	proton affinity (kcal/mol)
nitro	Cc1coc([N+](=O)[O-])n1	Cc1coc([N+](=O)[O-])[nH+]1	198.7
cyano	Cc1coc(C#N)n1	Cc1coc(C#N)[nH+]1	199.5
trifluoromethyl	Cc1coc(C(F)(F)F)n1	Cc1coc(C(F)(F)F)[nH+]1	203.9
formyl	Cc1coc(C=O)n1	Cc1coc(C=O)[nH+]1	209.0
methylsulfonyl	Cc1coc(S(C)(=O)=O)n1	Cc1coc(S(C)(=O)=O)[nH+]1	209.2
carbamoyl	Cc1coc(C(N)=O)n1	Cc1coc(C(N)=O)[nH+]1	214.4
methoxycarbonyl	COC(=O)c1nc(C)co1	COC(=O)c1[nH+]c(C)co1	215.8
mercapto	Cc1coc(S)n1	Cc1coc(S)[nH+]1	216.3
vinyl	C=Cc1nc(C)co1	C=Cc1[nH+]c(C)co1	220.0
acetoxy	CC(=O)Oc1nc(C)co1	CC(=O)Oc1[nH+]c(C)co1	221.6
phenyl	Cc1coc(-c2ccccc2)n1	Cc1coc(-c2ccccc2)[nH+]1	223.0
benzyl	Cc1coc(Cc2ccccc2)n1	Cc1coc(Cc2ccccc2)[nH+]1	225.8